# Proton affinities, computed (isolated molecules, 298.15 K, ±2 kJ/mol)

## C#Cc1ccncc1CC

ion formed	atom	proton affinity (kJ/mol)
C#Cc1cc[nH+]cc1CC	N	945.6

## c1ccc(Oc2cccc3ccccc23)cc1

ion formed	atom	proton affinity (kJ/mol)
c1ccc([OH+]c2cccc3ccccc23)cc1	O	790.7

## CCCCOC1CCCC(C=NO)O1

ion formed	atom	proton affinity (kJ/mol)
CCCCOC1CCCC(C=[NH+]O)O1	N	892.2
CCCCOC1CCCC(C=NO)[OH+]1	O	863.4
CCCC[OH+]C1CCCC(C=NO)O1	O	842.0

## C=C(C)c1ccc(N(C)C)cc1

ion formed	atom	proton affinity (kJ/mol)
C=C(C)c1ccc([NH+](C)C)cc1	N	947.6